Enthalpies of homolysis, computed (isolated molecules, 298.15 K, from a machine-learned potential, ±0.5 kcal/mol)

**C=Cc1cscn1**

bond	radicals formed	enthalpy of homolysis (kcal/mol)
C-C	vinyl radical, [CH]=C + [c]1cscn1	119.7
C-H	[CH]=Cc1cscn1 + hydrogen atom, [H]	112.5
C-H	C=[C]c1cscn1 + hydrogen atom, [H]	106.9
C-H	C=Cc1[c]scn1 + hydrogen atom, [H]	118.8
C-H	C=Cc1cs[c]n1 + hydrogen atom, [H]	111.2

**O=S(=O)(NCO)c1cccc(S)c1**

bond	radicals formed	enthalpy of homolysis (kcal/mol)
N-S	O=[S](=O)c1cccc(S)c1 + [NH]CO	75.8
C-N	[NH]S(=O)(=O)c1cccc(S)c1 + [CH2]O	94.5
C-O	[CH2]NS(=O)(=O)c1cccc(S)c1 + hydroxyl radical, [OH]	95.1
C-S	O=[S](=O)NCO + Sc1c[c]ccc1	86.6
C-S	O=S(=O)(NCO)c1c[c]ccc1 + sulfanyl radical, [SH]	87.9
N-H	O=S(=O)([N]CO)c1cccc(S)c1 + hydrogen atom, [H]	105.2
C-H	O=S(=O)(N[CH]O)c1cccc(S)c1 + hydrogen atom, [H]	95.0
O-H	[O]CNS(=O)(=O)c1cccc(S)c1 + hydrogen atom, [H]	107.8
C-H	O=S(=O)(NCO)c1[c]ccc(S)c1 + hydrogen atom, [H]	115.2
C-H	O=S(=O)(NCO)c1c[c]cc(S)c1 + hydrogen atom, [H]	113.3
C-H	O=S(=O)(NCO)c1cc[c]c(S)c1 + hydrogen atom, [H]	113.8
S-H	O=S(=O)(NCO)c1cccc([S])c1 + hydrogen atom, [H]	81.7
C-H	O=S(=O)(NCO)c1[c]c(S)ccc1 + hydrogen atom, [H]	114.7

**BrC=CCC1CC1**

bond	radicals formed	enthalpy of homolysis (kcal/mol)
C-Br	bromine atom, [Br] + [CH]=CCC1CC1	81.0
C-C	[CH]=CBr + [CH2]C1CC1	97.7
C-C	[CH2]C=CBr + [CH]1CC1	83.0
C-H	Br[C]=CCC1CC1 + hydrogen atom, [H]	108.7
C-H	BrC=[C]CC1CC1 + hydrogen atom, [H]	106.1
C-H	BrC=C[CH]C1CC1 + hydrogen atom, [H]	83.4
C-H	BrC=CC[C]1CC1 + hydrogen atom, [H]	106.6
C-H	BrC=CCC1[CH]C1 + hydrogen atom, [H]	108.7

**c1ccc(Cc2ccc(C3CC3)o2)cc1**

bond	radicals formed	enthalpy of homolysis (kcal/mol)
C-C	phenyl radical, [c]1ccccc1 + [CH2]c1ccc(C2CC2)o1	87.4
C-C	benzyl radical, [CH2]c1ccccc1 + [c]1ccc(C2CC2)o1	100.0
C-C	[c]1ccc(Cc2ccccc2)o1 + [CH]1CC1	121.4
C-H	[c]1ccc(Cc2ccc(C3CC3)o2)cc1 + hydrogen atom, [H]	112.8
C-H	[c]1cccc(Cc2ccc(C3CC3)o2)c1 + hydrogen atom, [H]	112.6
C-H	[c]1ccccc1Cc1ccc(C2CC2)o1 + hydrogen atom, [H]	112.9
C-H	[CH](c1ccccc1)c1ccc(C2CC2)o1 + hydrogen atom, [H]	78.7
C-H	[c]1cc(C2CC2)oc1Cc1ccccc1 + hydrogen atom, [H]	120.0
C-H	[c]1cc(Cc2ccccc2)oc1C1CC1 + hydrogen atom, [H]	119.8
C-H	c1ccc(Cc2ccc([C]3CC3)o2)cc1 + hydrogen atom, [H]	95.7
C-H	[CH]1CC1c1ccc(Cc2ccccc2)o1 + hydrogen atom, [H]	109.0